Geometry, calculated (gas phase, Å, at the energy minimum):

38
C12H17N7OS
N 2.215 0.446 0.592
C 0.385 -1.749 -0.226
N 0.470 -1.958 1.132
C -1.912 1.135 0.651
N -2.812 1.289 1.714
H 2.944 0.248 -1.311
C 1.015 1.153 -1.399
S -1.805 -2.318 0.434
H -4.616 0.566 -1.007
N -0.675 -2.280 1.641
H 2.436 -1.909 -0.568
H 2.361 -1.378 -3.016
H 4.311 0.203 3.084
C 3.289 0.097 2.731
H 0.904 0.966 -2.467
C 1.988 0.133 -0.800
H 2.863 -0.809 3.163
H -1.552 1.031 -2.468
H 0.596 -1.251 -2.927
C -0.333 1.177 -0.759
C 1.474 -1.711 -2.477
H -4.310 2.266 -0.623
N -0.554 1.196 0.552
H -4.928 1.449 1.580
N -0.807 -1.921 -0.772
O 4.202 -0.631 0.638
N -1.496 1.150 -1.473
H 2.690 0.947 3.051
C -3.997 1.239 -0.416
H 1.476 2.137 -1.293
C 3.298 -0.065 1.235
H -2.588 0.739 2.531
H -4.285 -0.163 1.208
C -4.114 0.912 1.102
C -2.522 1.070 -0.556
C 1.601 -1.355 -1.003
H 1.406 0.736 1.126
H 1.380 -2.787 -2.607
SMILES: CC(=O)N[C@H](Cc1nc2c([nH]1)CCN2)[C@H](C)c1nnsn1

38
C12H17N7OS
C -3.292 0.723 0.849
H -1.598 -0.370 0.398
C -3.963 -0.521 1.375
H -3.340 -1.407 1.287
H -4.891 -0.670 0.828
H -1.497 1.020 -2.187
C 1.132 -1.831 -0.971
C -0.919 2.805 2.050
H -0.195 3.264 2.723
H 2.862 -2.650 -3.202
H 1.784 0.696 -2.719
H 4.088 -1.796 -2.254
H 1.349 -3.390 0.319
H -1.965 2.433 -0.343
H -0.103 2.059 -1.927
N 0.525 0.257 2.210
C 2.004 -1.239 -1.822
N 1.482 -3.150 -0.654
C 0.232 0.019 -1.471
H 3.561 -2.923 -0.254
H -4.216 -0.360 2.421
O -3.858 1.806 0.834
H 3.161 -4.234 -1.382
C 3.075 -2.193 -2.232
C 0.811 1.205 1.260
C 2.906 -3.223 -1.077
H -1.638 3.558 1.734
C -0.661 1.217 -1.512
C -0.217 2.207 0.834
N -2.023 0.546 0.404
H 0.324 2.991 0.301
N 2.034 1.183 0.755
C -1.252 1.629 -0.159
N 0.027 -1.068 -0.734
S 2.794 -0.050 1.470
H -1.453 2.033 2.599
N 1.392 -0.058 -2.186
N 1.536 -0.520 2.433
SMILES: CC(=O)N[C@H](Cc1nc2c([nH]1)CCN2)[C@@H](C)c1nnsn1

24
C6H13NO2S2
H -0.232 -2.575 -2.458
C -0.344 1.181 0.932
O -0.721 0.064 0.353
H 2.614 2.841 1.858
O 2.219 -0.414 0.498
H -0.843 0.830 -1.568
H -1.742 -2.423 0.139
S 2.241 0.491 1.668
H -2.374 -3.001 -1.413
C -1.406 0.127 -0.960
H -2.407 0.507 -0.767
C 2.713 2.109 1.059
H 0.533 1.708 2.824
H -3.198 -1.690 -0.563
H 3.754 2.014 0.760
N -1.435 -1.148 -1.538
H 0.399 -0.925 -2.509
H 2.091 2.380 0.209
C 0.501 0.876 2.126
H 0.507 -1.852 -1.008
S -0.684 2.704 0.426
C -2.224 -2.117 -0.796
H 0.152 -0.032 2.616
C -0.114 -1.656 -1.887
SMILES: CN(C)COC(=S)C[S@](C)=O

18
C5H8ClNO2S
N 1.775 0.929 -0.958
H 0.000 -0.534 2.783
C 0.453 1.379 -0.358
C -0.656 0.576 -1.032
C -0.956 -0.998 0.909
C -0.726 -0.882 -0.587
H -0.515 0.635 -2.111
H 0.385 2.426 -0.638
O 2.386 0.024 -0.418
O 2.100 1.485 -1.995
C 0.200 -0.449 1.717
H -1.593 1.081 -0.794
S 0.430 1.324 1.426
H 1.118 -0.980 1.480
H -1.883 -0.504 1.195
H -1.542 -1.375 -1.114
H 0.194 -1.410 -0.844
Cl -1.169 -2.727 1.341
SMILES: O=[N+]([O-])[C@H]1CC[C@@H](Cl)CS1

48
C17H25N3O3
H -2.640 4.014 0.865
H 2.902 -0.666 1.500
C 1.642 -1.197 -1.558
O 0.469 -0.532 -1.477
C -3.250 3.357 0.240
H -6.197 3.502 2.055
C -1.096 0.791 -0.343
H -3.462 1.243 -0.080
C 2.647 -1.088 -0.579
H -5.380 1.205 1.654
H -1.777 0.161 -0.923
H 0.838 0.917 1.526
H 6.165 -4.332 -3.869
C 0.340 -1.219 2.672
H 3.001 0.746 0.461
C 0.991 0.088 0.829
H 4.952 -4.452 -1.694
H -4.954 4.678 0.233
N -1.473 1.707 0.442
N 2.830 -2.696 -2.816
H 3.384 -4.215 -4.078
C -3.300 1.603 2.030
O 0.304 -1.064 1.269
H -5.327 3.022 -0.208
H -2.977 3.554 -0.798
H 1.364 -1.301 3.047
C -4.731 3.638 0.473
H -0.192 -2.137 2.903
N 1.731 -1.968 -2.625
C 3.834 -2.653 -1.946
C 2.469 -0.196 0.617
C -5.130 3.324 1.910
C 0.371 0.498 -0.497
H -3.061 0.561 2.253
H 5.239 -2.889 -4.290
C -2.904 1.915 0.591
H -4.599 4.000 2.586
C 5.213 -3.825 -3.722
H 4.590 -1.839 -0.097
C -4.780 1.883 2.268
H 0.889 1.391 -0.861
C 5.037 -3.510 -2.242
H -0.153 -0.378 3.167
H -5.035 1.675 3.308
H 5.929 -3.001 -1.871
O 4.215 -4.689 -4.216
H -2.691 2.225 2.692
C 3.766 -1.852 -0.800
SMILES: CO[C@H]1Cc2cc(CCO)nnc2O[C@H]1/C=N/C1CCCCC1